A relaxed molecule: calculated positions (Å); atoms in the order of the SMILES, hydrogens last

20
C8H10OS
C -0.128 -0.062 4.038
C -0.209 -0.241 2.543
O 0.483 0.845 1.941
C 0.522 0.859 0.593
C -0.020 -0.035 -0.249
C 0.076 0.061 -1.696
C -0.462 -0.815 -2.604
C -0.201 -0.457 -3.955
C 0.534 0.686 -4.057
S 0.912 1.333 -2.513
H -0.649 -0.876 4.539
H 0.909 -0.059 4.365
H -0.588 0.879 4.334
H -1.246 -0.243 2.198
H 0.255 -1.180 2.230
H 1.072 1.719 0.236
H -0.567 -0.890 0.123
H -1.026 -1.687 -2.307
H -0.543 -1.022 -4.809
H 0.875 1.186 -4.948

Bonds of each atom but hydrogen, with their lengths:
C1: C2 1.508, H11 1.089, H12 1.087, H13 1.088
C2: C1 1.508, O3 1.422, H14 1.093, H15 1.093
O3: C2 1.422, C4 1.349
C4: O3 1.349, C5 1.342, H16 1.081
C5: C4 1.342, C6 1.453, H17 1.081
C6: C5 1.453, C7 1.372, S10 1.728
C7: C6 1.372, C8 1.422, H18 1.080
C8: C7 1.422, C9 1.363, H19 1.080
C9: C8 1.363, S10 1.716, H20 1.077
S10: C6 1.728, C9 1.716

Double bond: C4=C5
Aromatic bonds: C6:C7, C6:S10, C7:C8, C8:C9, C9:S10

SMILES: CCO/C=C/c1cccs1